# Computed acidities (gas phase, 298.15 K, machine-learned potential, ±0.5 kcal/mol)

## NCC(=O)C=CC(=O)O

ion formed: atom, deprotonation enthalpy (kcal/mol)
- NCC(=O)C=CC(=O)[O-]: O, 333.6
- [NH-]CC(=O)C=CC(=O)O: N, 367.3

## O=CCOC(=O)CCO

- O=C[CH-]OC(=O)CCO: C, 346.8
- O=CCOC(=O)[CH-]CO: C, 355.1
- O=CCOC(=O)CC[O-]: O, 363.8

## C=CCCC(C=C)C(N)=O

- C=CCCC(C=C)C([NH-])=O: N, 354.9
- C=CCC[C-](C=C)C(N)=O: C, 355.2

## CC(=O)c1cncc(C(C)(C)C)n1

- [CH2-]C(=O)c1cncc(C(C)(C)C)n1: C, 357.6

## CCc1cccc(C(=O)CN(C)C)c1

- CCc1cccc(C(=O)[CH-]N(C)C)c1: C, 359.4

## COc1cnc(NC(C)=O)nc1

- COc1cnc([N-]C(C)=O)nc1: N, 353.8
- [CH2-]C(=O)Nc1ncc(OC)cn1: C, 368.6

## C#Cc1cc(Cl)nc(C(=O)O)n1

- C#Cc1cc(Cl)nc(C(=O)[O-])n1: O, 337.3
- [C-]#Cc1cc(Cl)nc(C(=O)O)n1: C, 345.7